Geometry (computed, gas phase, Å, at the energy minimum)

**C1C[C@@H]2CCC[C@@]23NCC[C@H]3C1, C11H19N**

31
C1C[C@@H]2CCC[C@@]23NCC[C@H]3C1
C 0.545 -0.167 -2.272
C -0.266 1.071 -1.901
C -0.160 1.405 -0.416
C 1.209 1.979 0.000
C 1.485 1.457 1.429
C 0.203 0.726 1.839
C -0.377 0.211 0.520
N -1.789 -0.159 0.665
C -1.795 -1.533 1.200
C -0.399 -2.150 0.920
C 0.317 -1.094 0.070
C 0.113 -1.353 -1.422
H 0.417 -0.390 -3.332
H 1.611 0.020 -2.118
H -1.313 0.894 -2.165
H 0.056 1.933 -2.489
H -0.933 2.135 -0.160
H 1.990 1.650 -0.686
H 1.194 3.067 -0.041
H 1.736 2.257 2.122
H 2.329 0.768 1.422
H -0.521 1.422 2.265
H 0.378 -0.063 2.571
H -2.209 -0.170 -0.255
H -2.603 -2.103 0.745
H -1.985 -1.500 2.273
H -0.465 -3.104 0.397
H 0.131 -2.328 1.855
H 1.389 -1.065 0.280
H -0.946 -1.562 -1.611
H 0.657 -2.256 -1.706

Rotational constants (GHz): 1.270, 1.053, 0.771

**OC/N=C/C=C/CF, C5H8FNO**

16
OC/N=C/C=C/CF
O -1.016 -3.416 1.439
C 0.131 -2.641 1.204
N -0.119 -1.690 0.143
C 0.142 -0.468 0.389
C -0.059 0.571 -0.609
C 0.227 1.850 -0.348
C 0.056 2.969 -1.314
F -0.423 2.516 -2.526
H -1.346 -3.691 0.580
H 0.972 -3.266 0.891
H 0.375 -2.160 2.155
H 0.530 -0.149 1.364
H -0.445 0.269 -1.572
H 0.615 2.132 0.626
H 1.009 3.469 -1.495
H -0.651 3.706 -0.929

Rotational constants (GHz): 8.574, 0.611, 0.586

**CN(C)CC(=O)O/N=C/CCl, C6H11ClN2O2**

22
CN(C)CC(=O)O/N=C/CCl
C 3.017 0.868 -0.220
N 1.859 1.694 -0.517
C 1.576 2.647 0.543
C 0.709 0.944 -0.939
C 0.100 0.001 0.091
O 0.461 -0.178 1.213
O -0.970 -0.629 -0.501
N -1.639 -1.507 0.377
C -2.598 -2.064 -0.247
C -3.434 -3.033 0.507
Cl -5.131 -2.472 0.516
H 2.895 0.262 0.684
H 3.883 1.515 -0.089
H 3.214 0.207 -1.063
H 0.731 3.271 0.252
H 1.349 2.172 1.503
H 2.443 3.294 0.672
H 0.963 0.343 -1.814
H -0.081 1.629 -1.251
H -2.821 -1.845 -1.287
H -3.432 -4.011 0.034
H -3.095 -3.108 1.534

Rotational constants (GHz): 3.424, 0.277, 0.275

**CN(C)CC(=O)O/N=C\CCl, C6H11ClN2O2**

22
CN(C)CC(=O)O/N=C\CCl
C 2.676 -1.374 0.247
N 1.325 -1.729 0.643
C 0.806 -2.866 -0.095
C 0.421 -0.614 0.714
C 0.110 0.057 -0.618
O 0.562 -0.250 -1.680
O -0.781 1.112 -0.609
N -1.252 1.439 0.682
C -2.082 2.402 0.591
C -2.484 3.064 -0.688
Cl -3.661 4.358 -0.377
H 2.757 -1.074 -0.803
H 3.325 -2.233 0.412
H 3.032 -0.558 0.875
H -0.184 -3.121 0.284
H 1.460 -3.721 0.073
H 0.735 -2.689 -1.174
H 0.822 0.145 1.386
H -0.524 -0.933 1.154
H -2.502 2.737 1.530
H -2.939 2.346 -1.365
H -1.621 3.501 -1.183

Rotational constants (GHz): 3.405, 0.301, 0.293